Calculated positions (Å), displacements from the relaxed shape (Å), forces (eV/Å, ±0.009) and work on the way back, half of force times distance (eV), a distorted molecule. Atoms in the order of the SMILES, hydrogens last

**CC(=O)C/C=C(/C1CC1)C(C)(C)C**

C1: at (-3.922, -1.857, -0.314); moved by (0.030, 0.014, -0.031); force (-2.419, -1.748, 0.749); work (0.060)
C2: at (-2.993, -0.880, -0.835); moved by (-0.033, 0.000, 0.002); force (2.354, 1.171, -1.117); work (0.040)
O3: at (-3.300, 0.103, -1.483); moved by (0.011, 0.017, -0.007); force (-0.362, -0.434, 0.405); work (0.007)
C4: at (-1.499, -1.203, -0.570); moved by (0.001, -0.019, -0.030); force (-0.563, 0.912, 1.405); work (0.030)
C5: at (-0.574, -0.085, -1.005); moved by (0.006, 0.001, -0.032); force (1.011, -0.045, 1.044); work (0.014)
C6: at (0.603, 0.352, -0.437); moved by (0.021, 0.030, 0.003); force (-2.054, -2.614, 0.101); work (0.061)
C7: at (1.235, 1.491, -1.023); moved by (-0.008, -0.038, 0.001); force (0.148, 2.768, -0.671); work (0.054)
C8: at (0.467, 2.582, -1.775); moved by (-0.010, -0.009, -0.023); force (0.708, -0.883, 1.852); work (0.021)
C9: at (1.026, 2.854, -0.384); moved by (-0.008, -0.026, 0.000); force (0.638, 0.421, -0.824); work (0.008)
C10: at (1.290, -0.311, 0.800); moved by (0.011, 0.013, 0.033); force (0.604, -0.252, -1.796); work (0.028)
C11: at (2.744, 0.197, 0.956); moved by (0.033, 0.002, 0.021); force (-1.080, 0.160, -2.558); work (0.045)
C12: at (1.367, -1.852, 0.646); moved by (-0.018, -0.006, 0.033); force (1.949, 0.861, -0.776); work (0.033)
C13: at (0.550, 0.054, 2.024); moved by (0.039, 0.027, -0.024); force (-1.433, -1.408, 1.690); work (0.067)
H14: at (-4.964, -1.632, -0.677); moved by (-0.015, 0.009, -0.029); force (1.055, -0.312, 0.404); work (0.015)
H15: at (-3.925, -1.828, 0.798); moved by (0.018, -0.006, -0.009); force (-0.005, 0.093, -0.605); work (-0.002)
H16: at (-3.658, -2.926, -0.563); moved by (0.015, -0.040, 0.001); force (-0.118, 1.211, 0.053); work (0.025)
H17: at (-1.433, -1.430, 0.531); moved by (-0.009, -0.008, 0.012); force (0.053, 0.216, -1.021); work (0.007)
H18: at (-1.330, -2.145, -1.062); moved by (-0.055, -0.025, 0.004); force (0.336, -0.474, -0.389); work (0.004)
H19: at (-0.945, 0.491, -1.840); moved by (0.003, 0.033, -0.009); force (-0.023, -0.141, -0.104); work (0.002)
H20: at (2.228, 1.406, -1.385); moved by (-0.021, 0.038, 0.002); force (0.801, -0.439, -0.200); work (0.017)
H21: at (-0.573, 2.451, -1.816); moved by (0.021, -0.039, 0.019); force (-1.093, 0.016, -0.228); work (0.014)
H22: at (0.930, 3.041, -2.603); moved by (-0.026, -0.015, -0.005); force (0.431, 0.365, -0.693); work (0.007)
H23: at (1.878, 3.544, -0.328); moved by (-0.003, 0.000, -0.029); force (-0.389, -0.439, 0.083); work (0.001)
H24: at (0.336, 2.912, 0.431); moved by (0.014, -0.020, 0.003); force (-0.306, 0.037, 0.199); work (0.002)
H25: at (3.338, -0.097, 0.055); moved by (0.006, -0.037, -0.020); force (-0.345, 0.391, 0.728); work (0.016)
H26: at (2.742, 1.276, 1.077); moved by (0.002, 0.002, 0.006); force (0.276, -0.007, 0.099); work (-0.001)
H27: at (3.126, -0.301, 1.778); moved by (-0.030, -0.030, -0.037); force (1.040, -0.702, 1.744); work (0.037)
H28: at (0.430, -2.321, 0.581); moved by (0.011, 0.022, -0.033); force (-1.168, -0.573, 0.288); work (0.017)
H29: at (1.979, -2.258, 1.472); moved by (0.011, -0.002, 0.033); force (-0.423, 0.009, -0.341); work (0.008)
H30: at (1.879, -2.087, -0.321); moved by (-0.015, 0.012, -0.003); force (-0.208, 0.150, 0.792); work (-0.001)
H31: at (0.502, 1.110, 2.179); moved by (0.017, 0.003, -0.012); force (-0.034, 0.686, 0.145); work (0.000)
H32: at (1.020, -0.432, 2.910); moved by (0.019, -0.013, -0.005); force (-0.145, 0.461, -0.422); work (0.003)
H33: at (-0.493, -0.358, 2.008); moved by (0.025, -0.028, -0.009); force (0.765, 0.539, -0.034); work (-0.002)

Sum of the work: 0.636 eV. Energy above the relaxed shape: 0.632 eV